Bond dissociation enthalpies (calculated, gas phase, 298.15 K, some bonds left out, ±0.02 eV)

O=C(NCC1CC1)OCC1CC1:

bond,radicals formed,bond dissociation enthalpy (eV)
C-H,O=C(NCC1CC1)OCC1[CH]C1 + [H],4.730
C-H,O=C(NCC1[CH]C1)OCC1CC1 + [H],4.721
N-H,O=C([N]CC1CC1)OCC1CC1 + [H],4.658
C-H,O=C(NCC1CC1)OC[C]1CC1 + [H],4.651
C-H,O=C(NC[C]1CC1)OCC1CC1 + [H],4.621
C-N,O=[C]OCC1CC1 + [NH]CC1CC1,4.398
C-O,O=[C]NCC1CC1 + [O]CC1CC1,4.294
C-C,[CH2]OC(=O)NCC1CC1 + [CH]1CC1,4.275
C-H,O=C(NCC1CC1)O[CH]C1CC1 + [H],4.192
C-N,[NH]C(=O)OCC1CC1 + [CH2]C1CC1,4.068
C-H,O=C(N[CH]C1CC1)OCC1CC1 + [H],4.025
C-C,[CH2]NC(=O)OCC1CC1 + [CH]1CC1,4.024
C-O,[O]C(=O)NCC1CC1 + [CH2]C1CC1,3.763

O=C(CC1CC1)Nc1cccc(C(=O)O)c1:

bond,radicals formed,bond dissociation enthalpy (eV)
C-H,O=C(CC1CC1)Nc1[c]c(C(=O)O)ccc1 + [H],4.962
C-H,O=C(CC1CC1)Nc1cc[c]c(C(=O)O)c1 + [H],4.927
C-H,O=C(CC1CC1)Nc1c[c]cc(C(=O)O)c1 + [H],4.906
C-H,O=C(CC1CC1)Nc1[c]ccc(C(=O)O)c1 + [H],4.878
C-N,[NH]C(=O)CC1CC1 + O=C(O)c1c[c]ccc1,4.808
C-O,O=[C]c1cccc(NC(=O)CC2CC2)c1 + [OH],4.717
O-H,[O]C(=O)c1cccc(NC(=O)CC2CC2)c1 + [H],4.711
C-H,O=C(CC1[CH]C1)Nc1cccc(C(=O)O)c1 + [H],4.699
C-C,O=C(CC1CC1)Nc1c[c]ccc1 + O=[C]O,4.608
C-H,O=C(C[C]1CC1)Nc1cccc(C(=O)O)c1 + [H],4.581
N-H,O=C(CC1CC1)[N]c1cccc(C(=O)O)c1 + [H],4.242
C-C,[CH2]C(=O)Nc1cccc(C(=O)O)c1 + [CH]1CC1,4.106
C-H,O=C([CH]C1CC1)Nc1cccc(C(=O)O)c1 + [H],3.908
C-C,O=[C]Nc1cccc(C(=O)O)c1 + [CH2]C1CC1,3.686
C-N,O=[C]CC1CC1 + [NH]c1cccc(C(=O)O)c1,3.668

Nc1ccc2cccc(O)c2c1:

bond,radicals formed,bond dissociation enthalpy (eV)
C-H,Nc1ccc2[c]ccc(O)c2c1 + [H],4.932
C-H,Nc1ccc2cc[c]c(O)c2c1 + [H],4.915
C-H,Nc1[c]c2c(O)cccc2cc1 + [H],4.905
C-H,Nc1c[c]c2cccc(O)c2c1 + [H],4.904
C-H,Nc1[c]cc2cccc(O)c2c1 + [H],4.901
C-H,Nc1ccc2c[c]cc(O)c2c1 + [H],4.898
C-O,Nc1ccc2ccc[c]c2c1 + [OH],4.847
C-N,[NH2] + Oc1cccc2cc[c]cc12,4.527
N-H,[NH]c1ccc2cccc(O)c2c1 + [H],3.861
O-H,Nc1ccc2cccc([O])c2c1 + [H],3.451

COCC(C(=O)NCS)N(C)C:

bond,radicals formed,bond dissociation enthalpy (eV)
N-H,COCC(C(=O)[N]CS)N(C)C + [H],4.885
C-N,COCC([C]=O)N(C)C + [NH]CS,4.327
C-H,[CH2]OCC(C(=O)NCS)N(C)C + [H],4.166
C-H,CO[CH]C(C(=O)NCS)N(C)C + [H],4.100
C-N,COCC(C([NH])=O)N(C)C + [CH2]S,4.062
C-H,[CH2]N(C)C(COC)C(=O)NCS + [H],4.038
C-H,COCC(C(=O)N[CH]S)N(C)C + [H],3.987
S-H,COCC(C(=O)NC[S])N(C)C + [H],3.833
C-H,COC[C](C(=O)NCS)N(C)C + [H],3.780
C-O,C[O] + [CH2]C(C(=O)NCS)N(C)C,3.728
C-O,[CH3] + CN(C)C(C[O])C(=O)NCS,3.561
C-C,COC[CH]N(C)C + O=[C]NCS,3.559
C-N,C[N]C(COC)C(=O)NCS + [CH3],3.352
C-N,COC[CH]C(=O)NCS + C[N]C,3.278
C-C,[CH2]OC + CN(C)[CH]C(=O)NCS,3.272
C-S,[CH2]NC(=O)C(COC)N(C)C + [SH],2.962

NCc1cc(Cl)no1:

bond,radicals formed,bond dissociation enthalpy (eV)
C-H,NCc1[c]c(Cl)no1 + [H],5.313
C-C,[CH2]N + Clc1c[c]on1,4.520
N-H,[NH]Cc1cc(Cl)no1 + [H],4.365
C-Cl,NCc1c[c]no1 + [Cl],4.242
C-H,N[CH]c1cc(Cl)no1 + [H],3.495
C-N,[NH2] + [CH2]c1cc(Cl)no1,3.169

C#Cc1cc(C)cc(C(=O)O)c1:

bond,radicals formed,bond dissociation enthalpy (eV)
C-C,[C]#C + Cc1c[c]cc(C(=O)O)c1,6.053
C-H,[C]#Cc1cc(C)cc(C(=O)O)c1 + [H],5.693
C-H,C#Cc1[c]c(C(=O)O)cc(C)c1 + [H],5.005
C-H,C#Cc1cc(C)[c]c(C(=O)O)c1 + [H],4.949
C-H,C#Cc1[c]c(C)cc(C(=O)O)c1 + [H],4.942
C-O,C#Cc1cc(C)cc([C]=O)c1 + [OH],4.756
O-H,C#Cc1cc(C)cc(C([O])=O)c1 + [H],4.754
C-C,C#Cc1c[c]cc(C)c1 + O=[C]O,4.626
C-C,C#Cc1c[c]cc(C(=O)O)c1 + [CH3],4.516
C-H,C#Cc1cc([CH2])cc(C(=O)O)c1 + [H],3.915

COC1CCCC1S(C)(=O)=O:

bond,radicals formed,bond dissociation enthalpy (eV)
C-H,[CH2]S(=O)(=O)C1CCCC1OC + [H],4.526
C-H,COC1[CH]CCC1S(C)(=O)=O + [H],4.325
C-H,COC1CCC[C]1S(C)(=O)=O + [H],4.245
C-H,COC1C[CH]CC1S(C)(=O)=O + [H],4.227
C-H,COC1CC[CH]C1S(C)(=O)=O + [H],4.218
C-H,[CH2]OC1CCCC1S(C)(=O)=O + [H],4.160
C-H,CO[C]1CCCC1S(C)(=O)=O + [H],4.030
C-O,C[O] + CS(=O)(=O)C1[CH]CCC1,3.694
C-O,[CH3] + CS(=O)(=O)C1CCCC1[O],3.666
C-S,COC1[CH]CCC1 + C[S](=O)=O,3.139
C-S,COC1CCCC1[S](=O)=O + [CH3],3.106

OC1CC1c1ccc(Cl)cc1:

bond,radicals formed,bond dissociation enthalpy (eV)
C-H,OC1CC1c1c[c]c(Cl)cc1 + [H],4.956
C-C,OC1[CH]C1 + Clc1cc[c]cc1,4.907
C-H,OC1CC1c1[c]cc(Cl)cc1 + [H],4.865
C-H,OC1[CH]C1c1ccc(Cl)cc1 + [H],4.713
C-H,O[C]1CC1c1ccc(Cl)cc1 + [H],4.433
C-O,[OH] + Clc1ccc(C2[CH]C2)cc1,4.427
C-H,OC1C[C]1c1ccc(Cl)cc1 + [H],4.249
C-Cl,OC1CC1c1cc[c]cc1 + [Cl],4.220